# Conformers, calculated (gas phase, atoms numbered as in the SMILES, hydrogens last, from a machine-learned potential, ±0.4 kJ/mol)

## C=C(C)CCCc1ccc(OC)cc1

conformer	shape	ΔE (kJ/mol)
1	C1-C2-C4-C5 -123°; C2-C4-C5-C6 61°; C4-C5-C6-C7 63°; C5-C6-C7-C8 66°; C9-C10-O11-C12 179°	0.0
2	C1-C2-C4-C5 -123°; C2-C4-C5-C6 61°; C4-C5-C6-C7 63°; C5-C6-C7-C8 67°; C9-C10-O11-C12 0°	0.6
3	C1-C2-C4-C5 119°; C2-C4-C5-C6 -60°; C4-C5-C6-C7 -178°; C5-C6-C7-C8 -98°; C9-C10-O11-C12 0°	2.5
4	C1-C2-C4-C5 -1°; C2-C4-C5-C6 -180°; C4-C5-C6-C7 -63°; C5-C6-C7-C8 -72°; C9-C10-O11-C12 -1°	3.2
5	C1-C2-C4-C5 0°; C2-C4-C5-C6 -179°; C4-C5-C6-C7 -180°; C5-C6-C7-C8 89°; C9-C10-O11-C12 180°	3.6

## CC(=O)N1CC[C@H](S)C1

conformer	shape	ΔE (kJ/mol)
1	C1-C2-N4-C5 178°; C6-C7-S8-H18 -57°	0.0
2	C1-C2-N4-C5 -1°; C6-C7-S8-H18 61°	0.4
3	C1-C2-N4-C5 3°; C6-C7-S8-H18 -73°	1.0
4	C1-C2-N4-C5 178°; C6-C7-S8-H18 176°	1.1
5	C1-C2-N4-C5 0°; C6-C7-S8-H18 179°	1.6

## C=Cc1c(O)cc(C(=O)OC)c(C(=O)[C@H]2C[C@H]2CO)c1/C=N/O

conformer	shape	ΔE (kJ/mol)
1	C1-C2-C3-C4 52°; C3-C4-O5-H27 3°; C6-C7-C8-O9 -143°; C7-C8-O10-C11 -178°; C7-C12-C13-O14 63°; hydrogen bond O23-H···O19 1.95 Å	0.0
2	C1-C2-C3-C4 -49°; C3-C4-O5-H27 -3°; C6-C7-C8-O9 167°; C7-C8-O10-C11 180°; C7-C12-C13-O14 -87°; hydrogen bond O19-H···O9 1.93 Å	11.2
3	C1-C2-C3-C4 -139°; C3-C4-O5-H27 179°; C6-C7-C8-O9 37°; C7-C8-O10-C11 -175°; C7-C12-C13-O14 59°; hydrogen bond O19-H···O14 1.88 Å	21.9
4	C1-C2-C3-C4 60°; C3-C4-O5-H27 -1°; C6-C7-C8-O9 156°; C7-C8-O10-C11 179°; C7-C12-C13-O14 -77°	31.6
5	C1-C2-C3-C4 129°; C3-C4-O5-H27 -13°; C6-C7-C8-O9 -33°; C7-C8-O10-C11 -179°; C7-C12-C13-O14 -65°	39.3

## C=Cc1c(O)cc(C(=O)OC)c(C(=O)[C@H]2C[C@H]2CO)c1/C=N\O

conformer	shape	ΔE (kJ/mol)
1	C1-C2-C3-C4 50°; C3-C4-O5-H27 4°; C6-C7-C8-O9 -175°; C7-C8-O10-C11 -180°; C7-C12-C13-O14 -107°; hydrogen bond O19-H···O9 1.94 Å	0.0
2	C1-C2-C3-C4 -130°; C3-C4-O5-H27 12°; C6-C7-C8-O9 -128°; C7-C8-O10-C11 -179°; C7-C12-C13-O14 46°; hydrogen bond O23-H···O19 1.80 Å	8.8
3	C1-C2-C3-C4 -48°; C3-C4-O5-H27 -4°; C6-C7-C8-O9 -154°; C7-C8-O10-C11 -178°; C7-C12-C13-O14 -126°	20.6
4	C1-C2-C3-C4 -51°; C3-C4-O5-H27 -5°; C6-C7-C8-O9 -45°; C7-C8-O10-C11 178°; C7-C12-C13-O14 -45°	22.3

## C=Cc1c(O)cc(C(=O)OC)c(C(=O)[C@H]2C[C@@H]2CO)c1/C=N/O

conformer	shape	ΔE (kJ/mol)
1	C1-C2-C3-C4 -50°; C3-C4-O5-H27 -4°; C6-C7-C8-O9 180°; C7-C8-O10-C11 179°; C7-C12-C13-O14 100°; hydrogen bond O19-H···N22 2.11 Å; hydrogen bond O23-H···O19 2.04 Å	0.0
2	C1-C2-C3-C4 -56°; C3-C4-O5-H27 0°; C6-C7-C8-O9 35°; C7-C8-O10-C11 -177°; C7-C12-C13-O14 58°; hydrogen bond O19-H···O23 2.02 Å	18.0
3	C1-C2-C3-C4 -53°; C3-C4-O5-H27 -3°; C6-C7-C8-O9 -42°; C7-C8-O10-C11 175°; C7-C12-C13-O14 -56°	28.5
4	C1-C2-C3-C4 55°; C3-C4-O5-H27 1°; C6-C7-C8-O9 136°; C7-C8-O10-C11 179°; C7-C12-C13-O14 -60°	29.1
5	C1-C2-C3-C4 -53°; C3-C4-O5-H27 -3°; C6-C7-C8-O9 -164°; C7-C8-O10-C11 -179°; C7-C12-C13-O14 -110°	31.0

## C=Cc1c(O)cc(C(=O)OC)c(C(=O)[C@H]2C[C@@H]2CO)c1/C=N\O

conformer	shape	ΔE (kJ/mol)
1	C1-C2-C3-C4 137°; C3-C4-O5-H27 179°; C6-C7-C8-O9 -162°; C7-C8-O10-C11 -180°; C7-C12-C13-O14 -123°; hydrogen bond O19-H···O9 1.96 Å	0.0
2	C1-C2-C3-C4 50°; C3-C4-O5-H27 3°; C6-C7-C8-O9 -170°; C7-C8-O10-C11 -179°; C7-C12-C13-O14 -117°	4.3
3	C1-C2-C3-C4 -52°; C3-C4-O5-H27 -2°; C6-C7-C8-O9 44°; C7-C8-O10-C11 -176°; C7-C12-C13-O14 40°	8.5
4	C1-C2-C3-C4 -136°; C3-C4-O5-H27 -177°; C6-C7-C8-O9 -25°; C7-C8-O10-C11 176°; C7-C12-C13-O14 -71°	11.8